Reaction energies (computed, isolated molecules, 298.15 K, from a machine-learned potential, ±0.6 kcal/mol)

reaction: type | reaction enthalpy (kcal/mol) | ΔG (kcal/mol)
- NNC1CCC(N)CC1 + ClCl -> NNC1CCC(N)C(Cl)C1 + Cl: chlorination of a saturated carbon | -32.1 | -31.6
- NNC1CCC(N)CC1 + ClCl -> NNC1CCC(N)(Cl)CC1 + Cl: chlorination of a saturated carbon | -37.0 | -36.2
- CCCC#CCC(N)=O + O -> CCCC#CCC(=O)O + N: hydrolysis of the C(=O)-N bond | 3.5 | 3.7
- CCCC#CCC(N)=O + [H][H] -> CCCC=CCC(N)=O: hydrogenation of the C#C bond to C=C | -38.1 | -29.0